Computed bond lengths and angles (isolated molecules, atoms numbered as in the SMILES, hydrogens last)

C[Si](C)(C)CC(=O)OCC=O

| bond | length (Å) |
| --- | --- |
| C1-Si2 | 1.861 |
| Si2-C3 | 1.867 |
| Si2-C4 | 1.860 |
| Si2-C5 | 1.903 |
| C5-C6 | 1.483 |
| C6=O7 | 1.204 |
| C6-O8 | 1.363 |
| O8-C9 | 1.411 |
| C9-C10 | 1.508 |
| C10=O11 | 1.203 |

| angle | value (degrees) |
| --- | --- |
| C1-Si2-C3 | 110.5 |
| C1-Si2-C4 | 111.0 |
| C1-Si2-C5 | 109.3 |
| C3-Si2-C4 | 111.0 |
| C3-Si2-C5 | 106.1 |
| C4-Si2-C5 | 108.8 |
| Si2-C5-C6 | 112.1 |
| C5-C6-O7 | 126.5 |
| C5-C6-O8 | 111.4 |
| O7-C6-O8 | 122.1 |
| C6-O8-C9 | 113.9 |
| O8-C9-C10 | 112.4 |
| C9-C10-O11 | 124.1 |

O=C(Cc1nc[nH]n1)c1ncsn1

| bond | length (Å) |
| --- | --- |
| O1=C2 | 1.205 |
| C2-C3 | 1.517 |
| C3-C4 | 1.483 |
| C4:N5 | 1.363 |
| N5:C6 | 1.316 |
| C6:N7 | 1.342 |
| N7:N8 | 1.351 |
| C2-C9 | 1.502 |
| C9:N10 | 1.366 |
| N10:C11 | 1.304 |
| C11:S12 | 1.710 |
| S12:N13 | 1.639 |
| N8:C4 | 1.321 |
| N13:C9 | 1.319 |

| angle | value (degrees) |
| --- | --- |
| O1-C2-C3 | 123.8 |
| O1-C2-C9 | 120.5 |
| C3-C2-C9 | 115.7 |
| C2-C3-C4 | 111.6 |
| C3-C4-N5 | 122.8 |
| C3-C4-N8 | 122.3 |
| N5-C4-N8 | 114.8 |
| C4-N5-C6 | 102.7 |
| N5-C6-N7 | 110.0 |
| C6-N7-N8 | 110.3 |
| N7-N8-C4 | 102.1 |
| C2-C9-N10 | 120.7 |
| C2-C9-N13 | 119.9 |
| N10-C9-N13 | 119.5 |

C[Si](C)(C)[C@H]1O[C@@H]1CCO

| bond | length (Å) |
| --- | --- |
| C1-Si2 | 1.863 |
| Si2-C3 | 1.863 |
| Si2-C4 | 1.867 |
| Si2-C5 | 1.878 |
| C5-O6 | 1.467 |
| O6-C7 | 1.432 |
| C7-C8 | 1.507 |
| C8-C9 | 1.520 |
| C9-O10 | 1.413 |
| C7-C5 | 1.472 |

| angle | value (degrees) |
| --- | --- |
| C1-Si2-C3 | 110.5 |
| C1-Si2-C4 | 111.3 |
| C1-Si2-C5 | 108.4 |
| C3-Si2-C4 | 110.7 |
| C3-Si2-C5 | 107.5 |
| C4-Si2-C5 | 108.2 |
| Si2-C5-O6 | 114.1 |
| Si2-C5-C7 | 123.1 |
| O6-C5-C7 | 58.3 |
| C5-O6-C7 | 61.0 |
| O6-C7-C8 | 117.0 |
| O6-C7-C5 | 60.7 |
| C8-C7-C5 | 123.8 |
| C7-C8-C9 | 115.1 |

CO[C@](Nc1cc2nnsc2nc1F)(NC(C)(C)C)[N+](=O)[O-]

| bond | length (Å) |
| --- | --- |
| C1-O2 | 1.424 |
| O2-C3 | 1.383 |
| C3-N4 | 1.418 |
| N4-C5 | 1.390 |
| C5:C6 | 1.380 |
| C6:C7 | 1.402 |
| C7:N8 | 1.376 |
| N8:N9 | 1.276 |
| N9:S10 | 1.709 |
| S10:C11 | 1.708 |
| C11:N12 | 1.344 |
| N12:C13 | 1.294 |
| C13-F14 | 1.335 |
| C3-N15 | 1.392 |
| N15-C16 | 1.483 |
| C16-C17 | 1.528 |
| C16-C18 | 1.525 |
| C16-C19 | 1.526 |
| C3-N20 | 1.623 |
| N20=O21 | 1.223 |
| N20-O22 | 1.213 |
| C13:C5 | 1.421 |
| C11:C7 | 1.396 |

| angle | value (degrees) |
| --- | --- |
| C1-O2-C3 | 116.2 |
| O2-C3-N4 | 116.6 |
| O2-C3-N15 | 105.7 |
| O2-C3-N20 | 103.9 |
| N4-C3-N15 | 115.0 |
| N4-C3-N20 | 103.5 |
| N15-C3-N20 | 111.7 |
| C3-N4-C5 | 120.1 |
| N4-C5-C6 | 125.3 |
| N4-C5-C13 | 117.6 |
| C6-C5-C13 | 117.1 |
| C5-C6-C7 | 116.9 |
| C6-C7-N8 | 126.1 |
| C6-C7-C11 | 119.9 |

NC1C=C1

| bond | length (Å) |
| --- | --- |
| N1-C2 | 1.446 |
| C2-C3 | 1.484 |
| C3=C4 | 1.303 |
| C4-C2 | 1.500 |

| angle | value (degrees) |
| --- | --- |
| N1-C2-C3 | 119.8 |
| N1-C2-C4 | 123.1 |
| C3-C2-C4 | 51.8 |
| C2-C3-C4 | 64.7 |
| C3-C4-C2 | 63.5 |